Conformers, calculated (gas phase, atoms numbered as in the SMILES, hydrogens last, ±0.4 kJ/mol)

NC(=O)[C@@H](O)[C@@H](O)CC(F)F

conformer  shape                                                                                                                                                      relative energy (kJ/mol)
1          H12-N1-C2-O3 -5°; N1-C2-C4-O5 -174°; C2-C4-O5-H15 -7°; C2-C4-C6-O7 71°; C4-C6-O7-H17 81°; hydrogen bond N1-H···O7 2.05 Å; hydrogen bond O5-H···O3 1.93 Å   0.0
2          H12-N1-C2-O3 -6°; N1-C2-C4-O5 -177°; C2-C4-O5-H15 -5°; C2-C4-C6-O7 68°; C4-C6-O7-H17 172°; hydrogen bond N1-H···O7 2.01 Å; hydrogen bond O5-H···O3 1.91 Å  0.9
3          H12-N1-C2-O3 177°; N1-C2-C4-O5 174°; C2-C4-O5-H15 6°; C2-C4-C6-O7 -176°; C4-C6-O7-H17 46°; hydrogen bond O5-H···O3 1.97 Å; hydrogen bond O7-H···O5 2.22 Å  8.5
4          H12-N1-C2-O3 -7°; N1-C2-C4-O5 -174°; C2-C4-O5-H15 -8°; C2-C4-C6-O7 66°; C4-C6-O7-H17 88°; hydrogen bond N1-H···O7 2.03 Å; hydrogen bond O5-H···O3 1.92 Å   9.7
5          H12-N1-C2-O3 166°; N1-C2-C4-O5 170°; C2-C4-O5-H15 1°; C2-C4-C6-O7 -57°; C4-C6-O7-H17 -49°; hydrogen bond O5-H···O3 1.92 Å                                  12.3

NC(=O)[C@@H](O)[C@H](O)CC(F)F

conformer  shape                                                                                                                                                         relative energy (kJ/mol)
1          H12-N1-C2-O3 -171°; N1-C2-C4-O5 -178°; C2-C4-O5-H15 -6°; C2-C4-C6-O7 71°; C4-C6-O7-H17 -175°; hydrogen bond N1-H···O7 2.10 Å; hydrogen bond O5-H···O3 1.94 Å  0.0
2          H12-N1-C2-O3 174°; N1-C2-C4-O5 160°; C2-C4-O5-H15 18°; C2-C4-C6-O7 -172°; C4-C6-O7-H17 45°; hydrogen bond O5-H···O3 1.99 Å; hydrogen bond O7-H···O5 2.15 Å    2.1
3          H12-N1-C2-O3 -6°; N1-C2-C4-O5 -177°; C2-C4-O5-H15 -6°; C2-C4-C6-O7 69°; C4-C6-O7-H17 84°; hydrogen bond N1-H···O7 2.10 Å; hydrogen bond O5-H···O3 1.95 Å      6.1
4          H12-N1-C2-O3 -170°; N1-C2-C4-O5 -177°; C2-C4-O5-H15 -9°; C2-C4-C6-O7 -59°; C4-C6-O7-H17 -46°; hydrogen bond O5-H···O3 1.92 Å; hydrogen bond O7-H···O5 2.29 Å  7.9
5          H12-N1-C2-O3 173°; N1-C2-C4-O5 30°; C2-C4-O5-H15 77°; C2-C4-C6-O7 -58°; C4-C6-O7-H17 75°                                                                      10.2

NC(=O)[C@@H](O)[C@H](O)CC=O

conformer  shape                                                                                                                                                                                      relative energy (kJ/mol)
1          H11-N1-C2-O3 -4°; N1-C2-C4-O5 -9°; C2-C4-O5-H14 159°; C2-C4-C6-O7 -170°; C4-C6-O7-H16 172°; hydrogen bond O5-H···O7 2.03 Å; hydrogen bond O7-H···O10 2.10 Å                                0.0
2          H11-N1-C2-O3 1°; N1-C2-C4-O5 161°; C2-C4-O5-H14 17°; C2-C4-C6-O7 -174°; C4-C6-O7-H16 46°; hydrogen bond N1-H···O10 2.04 Å; hydrogen bond O5-H···O3 1.98 Å; hydrogen bond O7-H···O5 2.18 Å  0.8
3          H11-N1-C2-O3 -175°; N1-C2-C4-O5 -10°; C2-C4-O5-H14 154°; C2-C4-C6-O7 -167°; C4-C6-O7-H16 -75°; hydrogen bond O5-H···O7 2.05 Å; hydrogen bond O7-H···O10 1.98 Å                             1.8
4          H11-N1-C2-O3 -1°; N1-C2-C4-O5 6°; C2-C4-O5-H14 88°; C2-C4-C6-O7 -76°; C4-C6-O7-H16 178°; hydrogen bond O5-H···O7 2.05 Å; hydrogen bond O7-H···O10 2.05 Å                                   5.4
5          H11-N1-C2-O3 3°; N1-C2-C4-O5 36°; C2-C4-O5-H14 75°; C2-C4-C6-O7 -60°; C4-C6-O7-H16 74°; hydrogen bond O7-H···O3 2.28 Å                                                                     10.3

NC(=O)[C@@H](O)[C@@H](O)CCCO

conformer  shape                                                                                                                                                                                       relative energy (kJ/mol)
1          H12-N1-C2-O3 -179°; N1-C2-C4-O5 0°; C2-C4-O5-H15 167°; C2-C4-C6-O7 -176°; C4-C6-O7-H17 -163°; hydrogen bond O5-H···O7 2.15 Å; hydrogen bond O7-H···O11 1.96 Å                               0.0
2          H12-N1-C2-O3 174°; N1-C2-C4-O5 174°; C2-C4-O5-H15 8°; C2-C4-C6-O7 -179°; C4-C6-O7-H17 51°; hydrogen bond O5-H···O3 1.98 Å; hydrogen bond O7-H···O5 2.25 Å; hydrogen bond O11-H···O7 1.87 Å  6.7
3          H12-N1-C2-O3 7°; N1-C2-C4-O5 41°; C2-C4-O5-H15 79°; C2-C4-C6-O7 -54°; C4-C6-O7-H17 68°; hydrogen bond O7-H···O3 2.12 Å; hydrogen bond O11-H···O7 1.88 Å                                     7.9
4          H12-N1-C2-O3 -6°; N1-C2-C4-O5 -177°; C2-C4-O5-H15 -5°; C2-C4-C6-O7 71°; C4-C6-O7-H17 177°; hydrogen bond N1-H···O7 2.04 Å; hydrogen bond O5-H···O3 1.92 Å                                   8.3
5          H12-N1-C2-O3 -7°; N1-C2-C4-O5 -173°; C2-C4-O5-H15 -8°; C2-C4-C6-O7 67°; C4-C6-O7-H17 81°; hydrogen bond N1-H···O7 2.01 Å; hydrogen bond O5-H···O3 1.92 Å                                    10.9

NC(=O)C[C@@H](O)[C@@H](O)C(=O)O

conformer  shape                                                                                                                                                                                          relative energy (kJ/mol)
1          H12-N1-C2-O3 -177°; N1-C2-C4-C5 -144°; C2-C4-C5-O6 154°; C4-C5-O6-H17 168°; C4-C5-C7-O8 56°; hydrogen bond O6-H···O10 1.91 Å; hydrogen bond O8-H···O3 1.68 Å; hydrogen bond O11-H···O8 1.85 Å  0.0
2          H12-N1-C2-O3 -6°; N1-C2-C4-C5 161°; C2-C4-C5-O6 63°; C4-C5-O6-H17 -58°; C4-C5-C7-O8 -174°; hydrogen bond O6-H···O3 1.93 Å; hydrogen bond O8-H···O6 2.02 Å; hydrogen bond O11-H···O8 1.92 Å     7.7
3          H12-N1-C2-O3 -174°; N1-C2-C4-C5 -44°; C2-C4-C5-O6 68°; C4-C5-O6-H17 76°; C4-C5-C7-O8 -69°; hydrogen bond N1-H···O6 2.04 Å; hydrogen bond O6-H···O8 2.19 Å; hydrogen bond O8-H···O10 2.07 Å     14.3
4          H12-N1-C2-O3 -6°; N1-C2-C4-C5 162°; C2-C4-C5-O6 63°; C4-C5-O6-H17 -58°; C4-C5-C7-O8 175°; hydrogen bond O6-H···O3 1.96 Å                                                                       14.3
5          H12-N1-C2-O3 -175°; N1-C2-C4-C5 -48°; C2-C4-C5-O6 75°; C4-C5-O6-H17 180°; C4-C5-C7-O8 175°; hydrogen bond N1-H···O6 2.08 Å; hydrogen bond O8-H···O10 2.02 Å                                    15.3

NC(=O)C[C@@H](O)[C@H](O)C(=O)O

conformer  shape                                                                                                                                                                                          relative energy (kJ/mol)
1          H12-N1-C2-O3 179°; N1-C2-C4-C5 149°; C2-C4-C5-O6 61°; C4-C5-O6-H17 -48°; C4-C5-C7-O8 65°; hydrogen bond O6-H···O3 1.85 Å; hydrogen bond O8-H···O10 2.02 Å; hydrogen bond O11-H···O6 1.78 Å     0.0
2          H12-N1-C2-O3 -180°; N1-C2-C4-C5 -148°; C2-C4-C5-O6 157°; C4-C5-O6-H17 77°; C4-C5-C7-O8 69°; hydrogen bond O6-H···O10 1.97 Å; hydrogen bond O8-H···O3 1.68 Å; hydrogen bond O11-H···O8 1.87 Å   5.8
3          H12-N1-C2-O3 -1°; N1-C2-C4-C5 -172°; C2-C4-C5-O6 168°; C4-C5-O6-H17 112°; C4-C5-C7-O8 -109°; hydrogen bond O6-H···O8 1.88 Å; hydrogen bond O8-H···O10 1.95 Å; hydrogen bond O11-H···O3 1.72 Å  12.7
4          H12-N1-C2-O3 179°; N1-C2-C4-C5 149°; C2-C4-C5-O6 60°; C4-C5-O6-H17 -48°; C4-C5-C7-O8 -75°; hydrogen bond O6-H···O3 1.85 Å; hydrogen bond O8-H···O6 1.98 Å; hydrogen bond O11-H···O8 1.95 Å     13.4
5          H12-N1-C2-O3 170°; N1-C2-C4-C5 103°; C2-C4-C5-O6 -83°; C4-C5-O6-H17 89°; C4-C5-C7-O8 48°; hydrogen bond O6-H···O10 1.83 Å; hydrogen bond O8-H···O3 1.87 Å; hydrogen bond O11-H···O8 2.02 Å     13.4